## Enthalpies of homolysis, computed (isolated molecules, 298.15 K, ±0.5 kcal/mol)

### OC=CC=NS

bond	radicals formed	enthalpy of homolysis (kcal/mol)
N-S	[N]=CC=CO + sulfanyl radical, [SH]	59.9
S-H	OC=CC=N[S] + hydrogen atom, [H]	79.1
O-H	[O]C=CC=NS + hydrogen atom, [H]	82.1
C-H	OC=C[C]=NS + hydrogen atom, [H]	100.5
C-H	O[C]=CC=NS + hydrogen atom, [H]	109.8
C-H	OC=[C]C=NS + hydrogen atom, [H]	109.8
C-C	[CH]=CO + [CH]=NS	114.1
C-O	hydroxyl radical, [OH] + [CH]=CC=NS	116.6

### CCC=NCS(C)(=O)=O

bond	radicals formed	enthalpy of homolysis (kcal/mol)
C-S	[CH2]N=CCC + C[S](=O)=O	60.9
C-S	CCC=NC[S](=O)=O + methyl radical, [CH3]	72.8
C-N	CCC=[N] + [CH2]S(C)(=O)=O	78.1
C-C	methyl radical, [CH3] + [CH2]C=NCS(C)(=O)=O	79.2
C-H	C[CH]C=NCS(C)(=O)=O + hydrogen atom, [H]	87.1
C-H	CCC=N[CH]S(C)(=O)=O + hydrogen atom, [H]	91.5
C-C	ethyl radical, [CH2]C + [CH]=NCS(C)(=O)=O	93.3
C-H	CC[C]=NCS(C)(=O)=O + hydrogen atom, [H]	98.8
C-H	[CH2]CC=NCS(C)(=O)=O + hydrogen atom, [H]	102.0
C-H	[CH2]S(=O)(=O)CN=CCC + hydrogen atom, [H]	104.6

### CC(C)(C)c1cc(C#N)no1

bond	radicals formed	enthalpy of homolysis (kcal/mol)
C-C	methyl radical, [CH3] + C[C](C)c1cc(C#N)no1	75.2
C-H	[CH2]C(C)(C)c1cc(C#N)no1 + hydrogen atom, [H]	103.2
C-C	tert-butyl radical, C[C](C)C + N#Cc1c[c]on1	111.5
C-H	CC(C)(C)c1[c]c(C#N)no1 + hydrogen atom, [H]	122.6
C-C	CC(C)(C)c1c[c]no1 + [C]#N	133.3